## Conformers of CC(=O)O/C=C(/C#N)C1CC1 (computed, gas phase, atoms numbered as in the SMILES, hydrogens last, ±0.4 kJ/mol)

conformer: shape, ΔE (kJ/mol)
1: C1-C2-O4-C5 -179°; C2-O4-C5-C6 -179°; C5-C6-C9-C10 57°, 0.0
2: C1-C2-O4-C5 -180°; C2-O4-C5-C6 -178°; C5-C6-C9-C10 -37°, 2.5
3: C1-C2-O4-C5 1°; C2-O4-C5-C6 -175°; C5-C6-C9-C10 52°, 26.5